**Calculated conformers (isolated molecules, atoms numbered as in the SMILES, hydrogens last, machine-learned potential, ±0.1 kcal/mol)**

C#CC/C=C/c1cccc(CC=C)c1:

conformer	shape	energy above the lowest (kcal/mol)
1	C2-C3-C4-C5 0°; C4-C5-C6-C7 -164°; C9-C10-C11-C12 94°; C10-C11-C12-C13 -1°	0.00
2	C2-C3-C4-C5 0°; C4-C5-C6-C7 -12°; C9-C10-C11-C12 -116°; C10-C11-C12-C13 -119°	0.09
3	C2-C3-C4-C5 -1°; C4-C5-C6-C7 8°; C9-C10-C11-C12 64°; C10-C11-C12-C13 -120°	0.16
4	C2-C3-C4-C5 -1°; C4-C5-C6-C7 -168°; C9-C10-C11-C12 -101°; C10-C11-C12-C13 -121°	0.23
5	C2-C3-C4-C5 123°; C4-C5-C6-C7 -178°; C9-C10-C11-C12 -128°; C10-C11-C12-C13 -119°	0.62

CC(=O)CC(=O)CC(=O)c1ccc(C)cc1:

conformer	shape	energy above the lowest (kcal/mol)
1	C1-C2-C4-C5 -151°; C2-C4-C5-O6 -131°; C4-C5-C7-C8 54°; C5-C7-C8-O9 -85°; C7-C8-C10-C11 -12°	0.00
2	C1-C2-C4-C5 110°; C2-C4-C5-O6 -148°; C4-C5-C7-C8 -81°; C5-C7-C8-O9 2°; C7-C8-C10-C11 178°	0.01
3	C1-C2-C4-C5 176°; C2-C4-C5-O6 -106°; C4-C5-C7-C8 73°; C5-C7-C8-O9 -88°; C7-C8-C10-C11 -11°	0.07
4	C1-C2-C4-C5 -161°; C2-C4-C5-O6 -100°; C4-C5-C7-C8 -45°; C5-C7-C8-O9 80°; C7-C8-C10-C11 16°	0.18
5	C1-C2-C4-C5 -168°; C2-C4-C5-O6 114°; C4-C5-C7-C8 -66°; C5-C7-C8-O9 3°; C7-C8-C10-C11 -3°	0.38

C#CC/C=N/OC(=O)CCl:

conformer	shape	energy above the lowest (kcal/mol)
1	C2-C3-C4-N5 122°; C4-N5-O6-C7 177°; N5-O6-C7-O8 179°; O6-C7-C9-Cl10 -179°	0.00
2	C2-C3-C4-N5 -126°; C4-N5-O6-C7 176°; N5-O6-C7-O8 0°; O6-C7-C9-Cl10 56°	0.13
3	C2-C3-C4-N5 -125°; C4-N5-O6-C7 180°; N5-O6-C7-O8 -1°; O6-C7-C9-Cl10 178°	0.14
4	C2-C3-C4-N5 -122°; C4-N5-O6-C7 176°; N5-O6-C7-O8 175°; O6-C7-C9-Cl10 -73°	0.24
5	C2-C3-C4-N5 -125°; C4-N5-O6-C7 -172°; N5-O6-C7-O8 -173°; O6-C7-C9-Cl10 71°	0.35

O=[N+]([O-])[C@H]1CCc2c(S(=O)(=O)C3CCC3)cc3c(c2C1)CSCC3:

conformer	shape	energy above the lowest (kcal/mol)
1	O1-N2-C4-C5 126°; C7-C8-S9-O10 -167°; C8-S9-C12-C13 171°	0.00
2	O1-N2-C4-C5 -60°; C7-C8-S9-O10 -35°; C8-S9-C12-C13 172°	0.02
3	O1-N2-C4-C5 115°; C7-C8-S9-O10 175°; C8-S9-C12-C13 -62°	0.05
4	O1-N2-C4-C5 -65°; C7-C8-S9-O10 167°; C8-S9-C12-C13 82°	1.03
5	O1-N2-C4-C5 -58°; C7-C8-S9-O10 -31°; C8-S9-C12-C13 64°	1.03

COC(=O)CC(=O)NCC(F)(F)F:

conformer	shape	energy above the lowest (kcal/mol)
1	C1-O2-C3-O4 -1°; O2-C3-C5-C6 147°; C3-C5-C6-O7 -154°; C5-C6-N8-C9 177°; C6-N8-C9-C10 -109°; hydrogen bond N8-H···O4 1.95 Å	0.00
2	C1-O2-C3-O4 0°; O2-C3-C5-C6 164°; C3-C5-C6-O7 -169°; C5-C6-N8-C9 -180°; C6-N8-C9-C10 106°; hydrogen bond N8-H···O4 1.91 Å	0.07
3	C1-O2-C3-O4 -2°; O2-C3-C5-C6 -72°; C3-C5-C6-O7 -131°; C5-C6-N8-C9 -176°; C6-N8-C9-C10 110°	2.26
4	C1-O2-C3-O4 -3°; O2-C3-C5-C6 -56°; C3-C5-C6-O7 -53°; C5-C6-N8-C9 178°; C6-N8-C9-C10 -110°	3.80

C1CCN[C@H]2NCCC[C@@H]2CC1:

conformer	shape	energy above the lowest (kcal/mol)
1	N4 on C5 equatorial; C11 on C10 equatorial	0.00
2	N4 on C5 equatorial; C11 on C10 equatorial	0.58
3	differs in other angles	5.85
4	differs in other angles	6.29